Conformers of C=Cc1cnnc([N+](=O)[O-])n1 (calculated, gas phase, atoms numbered as in the SMILES, hydrogens last, machine-learned potential, ±0.1 kcal/mol)

conformer: shape | energy above the lowest (kcal/mol)
- 1: C1-C2-C3-C4 180°; N6-C7-N8-O9 0° | 0.00
- 2: C1-C2-C3-C4 4°; N6-C7-N8-O9 -120° | 0.06

15
C=Cc1cnnc([N+](=O)[O-])n1 conformer 1, 0.00 kcal/mol
C 1.2615 -1.9071 1.3937
C 1.0532 -0.6010 1.5779
C 0.3094 0.2203 0.6246
C 0.0988 1.5914 0.8451
N -0.5730 2.3567 -0.0006
N -1.0686 1.7942 -1.1066
C -0.8385 0.5066 -1.2553
N -1.4146 -0.0942 -2.5032
O -2.0234 0.6520 -3.2440
O -1.2241 -1.2853 -2.6682
N -0.1865 -0.3332 -0.4791
H 1.8133 -2.4856 2.1186
H 0.8808 -2.4071 0.5145
H 1.4314 -0.0934 2.4553
H 0.4804 2.0856 1.7276

15
C=Cc1cnnc([N+](=O)[O-])n1 conformer 2, 0.06 kcal/mol
C 0.4499 2.8135 0.7051
C 0.7164 1.7410 -0.0452
C 0.0626 0.4413 0.0946
C -0.9869 0.1698 0.9956
N -1.5587 -1.0167 1.0893
N -1.1309 -1.9970 0.2815
C -0.1456 -1.6828 -0.5257
N 0.3203 -2.7891 -1.3849
O 1.4860 -3.1164 -1.2499
O -0.4959 -3.2689 -2.1491
N 0.5020 -0.5406 -0.6870
H 0.9797 3.7394 0.5427
H -0.2869 2.8032 1.4954
H 1.4674 1.7787 -0.8225
H -1.3795 0.9247 1.6600